Computed positions (Å), relaxed positions (Å), forces (eV/Å, ±0.009) and work on the way back, half of force times distance (eV), distorted molecules. Atoms in the order of the SMILES, hydrogens last

**O=C(/C=C/CCl)OCOc1ccccc1**

26
positions, relaxed positions, forces, work
O 1.542 -0.770 -2.179 1.407 -0.924 -2.326 0.010 -0.891 -0.798 0.127
C 0.370 -0.610 -2.078 0.331 -0.541 -1.955 -1.346 0.969 3.676 0.286
C -0.526 0.398 -2.616 -0.474 0.524 -2.590 4.521 2.109 -6.916 0.161
C -0.069 1.143 -3.799 -0.040 1.124 -3.699 0.796 -3.280 4.052 0.245
C -0.797 2.269 -4.419 -0.785 2.223 -4.364 -4.404 -1.328 2.523 0.074
Cl -1.278 1.724 -6.020 -1.245 1.741 -6.026 -0.132 0.271 -0.598 0.002
O -0.417 -1.071 -0.909 -0.326 -1.043 -0.878 1.307 -1.030 -1.327 0.024
C 0.309 -1.991 -0.092 0.397 -2.001 -0.111 1.674 -1.905 -3.208 0.114
O 1.154 -1.361 0.725 1.235 -1.388 0.810 0.323 1.231 3.404 0.141
C 0.535 -0.913 1.943 0.660 -0.825 1.924 7.677 2.147 -0.479 0.579
C 1.565 -0.322 2.896 1.555 -0.426 2.914 -8.126 -0.410 1.133 0.072
C 0.935 0.257 4.108 1.078 0.147 4.082 13.246 -0.893 -1.163 1.011
C -0.276 0.333 4.410 -0.290 0.322 4.274 -6.105 -2.908 -7.085 0.541
C -1.175 0.024 3.362 -1.172 -0.073 3.279 1.614 -2.386 -2.919 0.239
C -0.725 -0.580 2.049 -0.707 -0.643 2.094 -5.859 0.428 2.712 -0.005
H -1.252 0.714 -2.001 -1.409 0.792 -2.117 -2.956 0.816 1.561 0.173
H 1.028 0.845 -4.171 0.897 0.807 -4.139 -2.788 0.648 0.487 0.178
H -0.193 3.088 -4.434 -0.170 3.114 -4.467 1.517 2.416 -0.608 0.059
H -1.881 2.629 -3.778 -1.699 2.469 -3.835 3.316 -1.319 -1.805 0.459
H 1.052 -2.634 -0.771 1.036 -2.584 -0.763 -1.993 1.132 1.150 0.049
H -0.335 -2.620 0.492 -0.361 -2.608 0.379 -0.878 -0.278 -0.322 0.028
H 2.544 -0.527 2.787 2.612 -0.578 2.749 3.059 -0.316 -0.318 0.118
H 1.750 0.607 4.910 1.777 0.452 4.848 -1.769 -0.655 -1.792 0.082
H -0.716 0.797 5.085 -0.661 0.767 5.185 -3.044 3.801 6.878 0.203
H -2.221 -0.001 3.441 -2.236 0.067 3.411 -1.196 0.550 0.499 0.020
H -1.540 -0.972 1.324 -1.408 -0.913 1.318 1.538 1.080 1.265 0.130

Sum of the work: 5.109 eV. Energy above the relaxed shape: 5.409 eV

**Sc1cccc(-c2ccco2)c1**

20
positions, relaxed positions, forces, work
S -2.844 2.980 0.394 -2.797 2.951 0.289 -1.490 -0.389 1.461 -0.106
C -1.929 1.526 0.625 -1.969 1.419 0.565 -1.416 -2.497 0.100 0.159
C -2.566 0.411 1.410 -2.541 0.526 1.469 1.806 7.060 -3.386 0.329
C -1.860 -0.681 1.565 -1.919 -0.692 1.716 -3.622 -4.474 7.064 0.665
C -0.745 -1.220 1.149 -0.735 -1.025 1.076 2.535 7.908 -6.079 1.006
C -0.124 -0.072 0.137 -0.157 -0.134 0.169 0.038 -1.943 1.013 0.076
C 1.175 -0.477 -0.576 1.090 -0.474 -0.501 -6.781 -5.891 8.956 0.615
C 1.879 -1.687 -0.339 1.910 -1.561 -0.450 3.386 8.848 -7.167 1.008
C 3.065 -1.399 -1.192 2.994 -1.296 -1.342 -2.592 1.510 -2.257 0.339
C 2.611 -0.189 -1.893 2.753 -0.072 -1.868 17.797 -6.304 -7.471 0.801
O 1.753 0.288 -1.321 1.600 0.445 -1.371 -10.144 11.163 1.453 1.616
C -0.754 1.272 -0.090 -0.782 1.088 -0.084 -1.668 -7.898 6.673 0.770
H -2.046 3.464 -0.463 -1.904 3.452 -0.568 1.322 1.045 -1.482 0.165
H -3.393 0.685 1.992 -3.462 0.781 1.974 -1.024 -0.033 0.599 0.028
H -2.366 -1.142 2.562 -2.363 -1.384 2.418 1.064 -0.271 -2.369 0.205
H -0.314 -2.083 1.380 -0.260 -1.975 1.279 1.758 -3.237 0.890 -0.172
H 1.836 -2.449 0.196 1.763 -2.442 0.149 -1.243 -6.237 4.851 -0.090
H 3.920 -1.894 -1.626 3.835 -1.930 -1.559 -0.157 -0.654 0.651 0.040
H 3.332 0.488 -2.638 3.276 0.546 -2.575 -2.260 -1.861 2.021 0.073
H -0.346 1.623 -0.865 -0.333 1.776 -0.787 2.690 4.157 -5.521 0.120

Sum of the work: 7.646 eV. Energy above the relaxed shape: 7.658 eV